# Computed reaction enthalpies from bond strengths (isolated molecules, 298.15 K, bond dissociation enthalpies in kcal/mol, ±0.5 kcal/mol)

CC(C)(C)C1=CC1 + hydrogen sulfide, S -> CC(C)(C)S + C1=CC1
Broken: C-C in CC(C)(C)C1=CC1 99.3, S-H in hydrogen sulfide, S 90.9
Formed: C-S in CC(C)(C)S 73.0, C-H in C1=CC1 109.1
ΔH = 190.2 - 182.1 = 8.1 kcal/mol

CC(C)C1=CC1Br + chlorine, ClCl -> hydrogen chloride, Cl + CC(CCl)C1=CC1Br
Broken: H-C in CC(C)C1=CC1Br 102.7, Cl-Cl in chlorine, ClCl 57.8
Formed: H-Cl in hydrogen chloride, Cl 103.0, C-Cl in CC(CCl)C1=CC1Br 85.4
ΔH = 160.5 - 188.4 = -27.9 kcal/mol